Reaction energies, calculated (isolated molecules, 298.15 K, from a machine-learned potential, ±4 kJ/mol)

reaction,type,heat of reaction (kJ/mol)
CC(=O)C1CC(=O)N(Cc2ccccc2)C1 + ClCl ⇌ CC(=O)C1CC(=O)N(Cc2cccc(Cl)c2)C1 + Cl,chlorination of the aromatic ring,-122.8
CC(=O)C1CC(=O)N(Cc2ccccc2)C1 + C#N ⇌ CC(O)(C#N)C1CC(=O)N(Cc2ccccc2)C1,addition of hydrogen cyanide to the carbonyl group,-51.4